# Dissociation curves of c1cc[nH+]cc1 (pyridinium) and ClCl (chlorine), H···Cl, calculated (gas phase, molecules kept rigid in the shapes that they have in contact, zero with the same shapes far apart, from a machine-learned potential, ±0.1 kcal/mol)

distance (Å),interaction energy (kcal/mol)
1.94,-2.3
2.14,-5.2
2.34,-5.8
2.54,-5.5
2.74,-4.8
3.04,-3.7
3.34,-2.9
3.84,-1.9
4.34,-1.3
5.34,-0.6
6.34,-0.3
8.34,-0.1